## Enthalpies of isomers (calculated, isolated molecules, 298.15 K, ±0.019 eV)

### C8H12BNO2S

{"isomer": "CS(=O)(=O)CBc1ccc(N)cc1", "delta_h_relative_to_the_lowest_isomer_listed_ev": 3.650}
{"isomer": "CS[C@H](C)c1cncc(B(O)O)c1", "delta_h_relative_to_the_lowest_isomer_listed_ev": 0.339}
{"isomer": "Nc1ccc(CSCB(O)O)cc1", "delta_h_relative_to_the_lowest_isomer_listed_ev": 0.000}

### C11H10N2O4S3

{"isomer": "CSc1c(C(=O)O[C@H]2S[C@@H]2C#N)cccc1S(N)(=O)=O", "delta_h_relative_to_the_lowest_isomer_listed_ev": 0.075}
{"isomer": "CSc1c(C(=O)O[C@H]2S[C@H]2C#N)cccc1S(N)(=O)=O", "delta_h_relative_to_the_lowest_isomer_listed_ev": 0.000}